Conformers, computed (gas phase, atoms numbered as in the SMILES, hydrogens last, ±0.1 kcal/mol):

O=C(/C=C(/O)c1cccs1)C[C@H]1CO1:

conformer: shape | energy above the lowest (kcal/mol)
1: O1-C2-C3-C4 18°; C3-C4-O5-H16 168°; C3-C4-C6-C7 -41°; O1-C2-C11-C12 -2°; C2-C11-C12-C13 95° | 0.00
2: O1-C2-C3-C4 -21°; C3-C4-O5-H16 -166°; C3-C4-C6-C7 40°; O1-C2-C11-C12 -104°; C2-C11-C12-C13 -149° | 0.10
3: O1-C2-C3-C4 -27°; C3-C4-O5-H16 166°; C3-C4-C6-C7 -47°; O1-C2-C11-C12 74°; C2-C11-C12-C13 -39° | 0.72
4: O1-C2-C3-C4 9°; C3-C4-O5-H16 -168°; C3-C4-C6-C7 -135°; O1-C2-C11-C12 -77°; C2-C11-C12-C13 -147° | 1.50

O=C(/C=C(\O)c1cccs1)C[C@H]1CO1:

1: O1-C2-C3-C4 0°; C3-C4-O5-H16 0°; C3-C4-C6-C7 178°; O1-C2-C11-C12 -128°; C2-C11-C12-C13 -150°; hydrogen bond O5-H···O1 1.63 Å | 0.00
2: O1-C2-C3-C4 0°; C3-C4-O5-H16 0°; C3-C4-C6-C7 -3°; O1-C2-C11-C12 -126°; C2-C11-C12-C13 -149°; hydrogen bond O5-H···O1 1.63 Å | 0.07
3: O1-C2-C3-C4 -1°; C3-C4-O5-H16 0°; C3-C4-C6-C7 180°; O1-C2-C11-C12 -1°; C2-C11-C12-C13 93°; hydrogen bond O5-H···O1 1.64 Å | 0.47
4: O1-C2-C3-C4 0°; C3-C4-O5-H16 0°; C3-C4-C6-C7 -178°; O1-C2-C11-C12 53°; C2-C11-C12-C13 95°; hydrogen bond O5-H···O1 1.61 Å | 0.67

O=C(/C=C(/O)c1cccs1)CCO:

1: O1-C2-C3-C4 18°; C3-C4-O5-H15 168°; C3-C4-C6-C7 -41°; O1-C2-C11-C12 4°; C2-C11-C12-O13 -63°; hydrogen bond O13-H···O1 2.12 Å | 0.00
2: O1-C2-C3-C4 -170°; C3-C4-O5-H15 9°; C3-C4-C6-C7 48°; O1-C2-C11-C12 -22°; C2-C11-C12-O13 68°; hydrogen bond O13-H···O1 2.05 Å | 1.13
3: O1-C2-C3-C4 -173°; C3-C4-O5-H15 -170°; C3-C4-C6-C7 65°; O1-C2-C11-C12 -16°; C2-C11-C12-O13 67°; hydrogen bond O13-H···O1 2.08 Å | 1.25
4: O1-C2-C3-C4 -143°; C3-C4-O5-H15 -163°; C3-C4-C6-C7 -136°; O1-C2-C11-C12 30°; C2-C11-C12-O13 -67°; hydrogen bond O13-H···O1 2.04 Å | 2.10

O=C(/C=C(\O)c1cccs1)CCO:

1: O1-C2-C3-C4 0°; C3-C4-O5-H15 0°; C3-C4-C6-C7 -177°; O1-C2-C11-C12 11°; C2-C11-C12-O13 -65°; hydrogen bond O5-H···O1 1.64 Å; hydrogen bond O13-H···O1 2.11 Å | 0.00
2: O1-C2-C3-C4 0°; C3-C4-O5-H15 0°; C3-C4-C6-C7 -1°; O1-C2-C11-C12 -11°; C2-C11-C12-O13 66°; hydrogen bond O5-H···O1 1.63 Å; hydrogen bond O13-H···O1 2.12 Å | 0.34
3: O1-C2-C3-C4 0°; C3-C4-O5-H15 0°; C3-C4-C6-C7 179°; O1-C2-C11-C12 -49°; C2-C11-C12-O13 -69°; hydrogen bond O5-H···O1 1.61 Å | 2.59
4: O1-C2-C3-C4 0°; C3-C4-O5-H15 0°; C3-C4-C6-C7 -175°; O1-C2-C11-C12 1°; C2-C11-C12-O13 -180°; hydrogen bond O5-H···O1 1.63 Å | 2.62
5: O1-C2-C3-C4 0°; C3-C4-O5-H15 0°; C3-C4-C6-C7 -179°; O1-C2-C11-C12 -48°; C2-C11-C12-O13 175°; hydrogen bond O5-H···O1 1.61 Å | 3.62

O=C(/C=C(\O)c1cccs1)CCl:

1: O1-C2-C3-C4 0°; C3-C4-O5-H14 0°; C3-C4-C6-C7 -178°; O1-C2-C11-Cl12 -178°; hydrogen bond O5-H···O1 1.62 Å | 0.00
2: O1-C2-C3-C4 0°; C3-C4-O5-H14 0°; C3-C4-C6-C7 1°; O1-C2-C11-Cl12 -180°; hydrogen bond O5-H···O1 1.61 Å | 0.16
3: O1-C2-C3-C4 0°; C3-C4-O5-H14 0°; C3-C4-C6-C7 -180°; O1-C2-C11-Cl12 2°; hydrogen bond O5-H···O1 1.65 Å | 1.59

19
O=C(/C=C(\O)c1cccs1)CCl conformer 1, 0.00 kcal/mol
O -0.237 0.118 3.033
C -0.074 1.033 2.208
C 0.024 0.809 0.802
C -0.067 -0.470 0.313
O -0.245 -1.516 1.101
C 0.019 -0.803 -1.098
C -0.108 -2.057 -1.645
C 0.020 -2.049 -3.054
C 0.244 -0.792 -3.547
S 0.298 0.384 -2.312
C 0.018 2.421 2.810
Cl 0.198 3.757 1.655
H 0.162 1.638 0.129
H -0.286 -1.151 2.028
H -0.287 -2.934 -1.043
H -0.049 -2.928 -3.675
H 0.380 -0.497 -4.574
H 0.873 2.441 3.480
H -0.884 2.597 3.389

19
O=C(/C=C(\O)c1cccs1)CCl conformer 2, 0.16 kcal/mol
O 0.624 2.100 2.189
C -0.293 1.961 1.359
C -0.353 0.879 0.434
C 0.638 -0.071 0.445
O 1.655 -0.017 1.288
C 0.667 -1.210 -0.454
C -0.219 -1.540 -1.454
C 0.140 -2.730 -2.124
C 1.289 -3.280 -1.620
S 1.938 -2.363 -0.339
C -1.357 3.040 1.407
Cl -2.686 2.870 0.241
H -1.169 0.803 -0.261
H 1.510 0.804 1.838
H -1.088 -0.948 -1.696
H -0.420 -3.160 -2.940
H 1.786 -4.180 -1.943
H -0.876 3.997 1.227
H -1.786 3.046 2.404

19
O=C(/C=C(\O)c1cccs1)CCl conformer 3, 1.59 kcal/mol
O 2.106 -2.123 0.582
C 1.362 -1.516 1.354
C 0.408 -0.532 0.914
C 0.292 -0.231 -0.414
O 1.036 -0.822 -1.339
C -0.637 0.750 -0.950
C -0.792 1.079 -2.274
C -1.776 2.079 -2.474
C -2.346 2.487 -1.300
S -1.697 1.666 0.049
C 1.394 -1.767 2.850
Cl 2.606 -2.950 3.332
H -0.217 -0.027 1.636
H 1.622 -1.457 -0.852
H -0.214 0.613 -3.055
H -2.049 2.478 -3.437
H -3.113 3.229 -1.157
H 0.417 -2.125 3.170
H 1.601 -0.831 3.365

O=C(/C=C(/O)c1cccs1)CO:

1: O1-C2-C3-C4 1°; C3-C4-O5-H14 -1°; C3-C4-C6-C7 -2°; O1-C2-C11-O12 0°; C2-C11-O12-H20 0°; hydrogen bond O12-H···O1 1.97 Å | 0.00
2: O1-C2-C3-C4 -15°; C3-C4-O5-H14 -168°; C3-C4-C6-C7 39°; O1-C2-C11-O12 -1°; C2-C11-O12-H20 1°; hydrogen bond O12-H···O1 1.98 Å | 0.59
3: O1-C2-C3-C4 -178°; C3-C4-O5-H14 174°; C3-C4-C6-C7 -77°; O1-C2-C11-O12 5°; C2-C11-O12-H20 -4°; hydrogen bond O12-H···O1 1.94 Å | 2.19
4: O1-C2-C3-C4 -179°; C3-C4-O5-H14 -8°; C3-C4-C6-C7 -55°; O1-C2-C11-O12 11°; C2-C11-O12-H20 -10°; hydrogen bond O12-H···O1 1.96 Å | 2.34